Calculated positions (pm), relaxed molecules. Atoms in the order of the SMILES, hydrogens last

atom x y z
Br1 117.2 -100.5 -408.3
C2 107.3 -38.8 -231.4
C3 -0.4 -58.6 -155.4
C4 -14.2 -12.9 -16.7
C5 85.5 55.3 53.4
C6 61.6 94.1 184.3
N7 -52.6 70.6 250.0
C8 -147.4 5.4 182.7
C9 -133.3 -37.8 51.3
H10 196.3 13.0 -199.6
H11 -85.0 -111.7 -197.2
H12 180.9 78.2 8.2
H13 138.0 147.0 239.7
H14 -239.5 -13.3 236.3
H15 -214.4 -90.2 2.6

Bonds of each atom but hydrogen, with their lengths:
Br1: C2 187.6
C2: Br1 187.6, C3 133.3, H10 107.8
C3: C2 133.3, C4 146.7, H11 108.3
C4: C3 146.7, C5 139.7, C9 139.4
C5: C4 139.7, C6 138.6, H12 108.0
C6: C5 138.6, N7 133.8, H13 108.2
N7: C6 133.8, C8 133.3
C8: N7 133.3, C9 139.0, H14 108.2
C9: C4 139.4, C8 139.0, H15 108.1

Double bond: C2=C3
Aromatic bonds: C4:C5, C4:C9, C5:C6, C6:N7, N7:C8, C8:C9

SMILES: Br/C=C/c1ccncc1

---

atom x y z
O1 -17.5 -9.6 429.4
C2 95.4 6.9 390.4
O3 200.3 19.3 474.6
C4 137.9 15.9 249.8
C5 47.5 3.8 151.3
C6 79.5 11.4 11.0
C7 -13.5 -1.3 -85.8
C8 18.4 6.3 -226.7
C9 -68.7 -2.4 -328.7
C10 -216.0 -20.0 -317.2
F11 -256.5 -121.9 -402.8
H12 164.0 12.3 563.7
H13 242.9 32.2 230.0
H14 -56.0 -12.8 179.3
H15 183.2 28.7 -16.4
H16 -116.3 -18.0 -56.0
H17 123.1 21.0 -250.6
H18 -31.5 4.8 -430.1
H19 -268.7 70.3 -348.2
H20 -247.8 -46.9 -216.8

Bonds of each atom but hydrogen, with their lengths:
O1: C2 120.6
C2: O1 120.6, O3 135.1, C4 147.2
O3: C2 135.1, H12 96.5
C4: C2 147.2, C5 134.2, H13 108.1
C5: C4 134.2, C6 144.1, H14 108.5
C6: C5 144.1, C7 134.8, H15 108.6
C7: C6 134.8, C8 144.7, H16 108.3
C8: C7 144.7, C9 134.4, H17 108.4
C9: C8 134.4, C10 148.8, H18 108.2
C10: C9 148.8, F11 139.1, H19 109.1, H20 108.7
F11: C10 139.1

Double bonds: O1=C2, C4=C5, C6=C7, C8=C9

SMILES: O=C(O)/C=C/C=C/C=C\CF

---

atom x y z
O1 -311.7 -54.3 -224.0
C2 -206.3 -21.9 -176.6
C3 -151.8 100.0 -100.6
C4 -14.1 27.2 -105.2
C5 51.4 -6.8 24.2
C6 165.2 47.7 76.8
C7 195.9 -3.0 206.1
C8 104.8 -95.4 248.3
S9 -18.2 -121.4 132.0
N10 -83.7 -83.2 -171.7
H11 -192.8 112.0 -0.7
H12 -157.2 193.3 -155.9
H13 57.9 77.7 -169.6
H14 224.5 121.5 24.8
H15 281.9 26.7 264.2
H16 104.3 -151.1 340.5
H17 -50.0 -168.6 -213.1

Bonds of each atom but hydrogen, with their lengths:
O1: C2 120.0
C2: O1 120.0, C3 153.6, N10 137.2
C3: C2 153.6, C4 155.8, H11 108.7, H12 108.6
C4: C3 155.8, C5 149.0, N10 146.5, H13 109.0
C5: C4 149.0, C6 136.7, S9 172.0
C6: C5 136.7, C7 142.2, H14 108.0
C7: C6 142.2, C8 136.4, H15 108.0
C8: C7 136.4, S9 171.3, H16 107.7
S9: C5 172.0, C8 171.3
N10: C2 137.2, C4 146.5, H17 100.7

Double bond: O1=C2
Aromatic bonds: C5:C6, C5:S9, C6:C7, C7:C8, C8:S9

SMILES: O=C1C[C@@H](c2cccs2)N1